Computed conformers (isolated molecules, atoms numbered as in the SMILES, hydrogens last, from a machine-learned potential, ±0.1 kcal/mol)

CC[C@@H]1CS[C@@H](Cc2nccnc2C=O)[C@@]1(SC)N(C)C:

conformer  shape                                                                                             ΔE (kcal/mol)
1          C1-C2-C3-C4 24°; S5-C6-C7-C8 -62°; C6-C7-C8-N9 -12°; N12-C13-C14-O15 -174°; C6-C16-S17-C18 160°   0.00
2          C1-C2-C3-C4 -72°; S5-C6-C7-C8 -55°; C6-C7-C8-N9 -72°; N12-C13-C14-O15 -171°; C6-C16-S17-C18 85°   0.69
3          C1-C2-C3-C4 -177°; S5-C6-C7-C8 -167°; C6-C7-C8-N9 65°; N12-C13-C14-O15 179°; C6-C16-S17-C18 27°   1.55
4          C1-C2-C3-C4 -76°; S5-C6-C7-C8 -56°; C6-C7-C8-N9 105°; N12-C13-C14-O15 178°; C6-C16-S17-C18 -170°  1.90
5          C1-C2-C3-C4 60°; S5-C6-C7-C8 -32°; C6-C7-C8-N9 107°; N12-C13-C14-O15 177°; C6-C16-S17-C18 76°     2.48

CC[C@@H]1CS[C@H](Cc2nccnc2C=O)[C@@]1(SC)N(C)C:

conformer  shape                                                                                            ΔE (kcal/mol)
1          C1-C2-C3-C4 -70°; S5-C6-C7-C8 57°; C6-C7-C8-N9 -104°; N12-C13-C14-O15 179°; C6-C16-S17-C18 165°  0.00
2          C1-C2-C3-C4 -78°; S5-C6-C7-C8 58°; C6-C7-C8-N9 70°; N12-C13-C14-O15 168°; C6-C16-S17-C18 70°     1.71
3          C1-C2-C3-C4 -60°; S5-C6-C7-C8 50°; C6-C7-C8-N9 -108°; N12-C13-C14-O15 -179°; C6-C16-S17-C18 70°  2.59
4          C1-C2-C3-C4 -56°; S5-C6-C7-C8 57°; C6-C7-C8-N9 -101°; N12-C13-C14-O15 179°; C6-C16-S17-C18 81°   3.51
5          C1-C2-C3-C4 27°; S5-C6-C7-C8 63°; C6-C7-C8-N9 65°; N12-C13-C14-O15 164°; C6-C16-S17-C18 162°     3.71